# Reaction enthalpies from bond strengths, calculated (isolated molecules, 298.15 K, bond dissociation enthalpies in kJ/mol, from a machine-learned potential, ±2 kJ/mol)

NCC1CCN(c2ccccc2)C(=O)C1 + chloromethane, CCl → methane, C + NCC1(Cl)CCN(c2ccccc2)C(=O)C1; broken H-C in NCC1CCN(c2ccccc2)C(=O)C1 408, C-Cl in chloromethane, CCl 350; formed H-C in methane, C 438, C-Cl in NCC1(Cl)CCN(c2ccccc2)C(=O)C1 359; ΔH 758 - 797 = -39 kJ/mol

CC(=O)Oc1ccnc(N(C)C)n1 + ammonia, N → CN(C)N + CC(=O)Oc1ccncn1; broken N-C in CC(=O)Oc1ccnc(N(C)C)n1 435, N-H in ammonia, N 449; formed N-N in CN(C)N 261, C-H in CC(=O)Oc1ccncn1 457; ΔH 884 - 718 = 166 kJ/mol

CC1CN(CO)CCO1 + water, O → OCN1CCOC(O)C1 + methane, C; broken C-C in CC1CN(CO)CCO1 376, O-H in water, O 496; formed C-O in OCN1CCOC(O)C1 419, C-H in methane, C 438; ΔH 872 - 857 = 15 kJ/mol

CC(C)(C)c1ccc(C=O)s1 + hydrogen chloride, Cl → O=Cc1ccc(Cl)s1 + isobutane, CC(C)C; broken C-C in CC(C)(C)c1ccc(C=O)s1 441, Cl-H in hydrogen chloride, Cl 431; formed C-Cl in O=Cc1ccc(Cl)s1 408, C-H in isobutane, CC(C)C 405; ΔH 872 - 813 = 59 kJ/mol